## Calculated bond lengths and angles (isolated molecules, atoms numbered as in the SMILES, hydrogens last)

### NCCC[C@@H](Cl)Br

bond: length (Å)
- N1-C2: 1.464
- C2-C3: 1.521
- C3-C4: 1.526
- C4-C5: 1.515
- C5-Cl6: 1.774
- C5-Br7: 1.948

angle: value (degrees)
- N1-C2-C3: 111.3
- C2-C3-C4: 115.3
- C3-C4-C5: 115.7
- C4-C5-Cl6: 110.0
- C4-C5-Br7: 111.3
- Cl6-C5-Br7: 109.5

### CC(C)c1nccnc1/C=N\c1cc(C(=O)C2CCC2)cnn1

bond: length (Å)
- C1-C2: 1.531
- C2-C3: 1.523
- C2-C4: 1.506
- C4:N5: 1.336
- N5:C6: 1.331
- C6:C7: 1.389
- C7:N8: 1.330
- N8:C9: 1.336
- C9-C10: 1.488
- C10=N11: 1.274
- N11-C12: 1.404
- C12:C13: 1.400
- C13:C14: 1.373
- C14-C15: 1.500
- C15=O16: 1.214
- C15-C17: 1.501
- C17-C18: 1.538
- C18-C19: 1.545
- C19-C20: 1.544
- C14:C21: 1.404
- C21:N22: 1.323
- N22:N23: 1.339
- C9:C4: 1.402
- N23:C12: 1.328
- C20-C17: 1.558

angle: value (degrees)
- C1-C2-C3: 111.5
- C1-C2-C4: 108.4
- C3-C2-C4: 112.0
- C2-C4-N5: 117.4
- C2-C4-C9: 122.1
- N5-C4-C9: 120.3
- C4-N5-C6: 117.2
- N5-C6-C7: 122.1
- C6-C7-N8: 121.6
- C7-N8-C9: 116.4
- N8-C9-C10: 115.7
- N8-C9-C4: 122.4
- C10-C9-C4: 121.9
- C9-C10-N11: 125.9

### CCO[C@@]1(NO)C[C@@H]1S(C)(=O)=O

bond: length (Å)
- C1-C2: 1.508
- C2-O3: 1.436
- O3-C4: 1.379
- C4-N5: 1.428
- N5-O6: 1.434
- C4-C7: 1.491
- C7-C8: 1.517
- C8-S9: 1.767
- S9-C10: 1.762
- S9=O11: 1.432
- S9=O12: 1.441
- C8-C4: 1.504

angle: value (degrees)
- C1-C2-O3: 107.3
- C2-O3-C4: 116.0
- O3-C4-N5: 120.6
- O3-C4-C7: 114.9
- O3-C4-C8: 117.1
- N5-C4-C7: 114.0
- N5-C4-C8: 115.1
- C7-C4-C8: 60.9
- C4-N5-O6: 110.0
- C4-C7-C8: 60.0
- C7-C8-S9: 123.1
- C7-C8-C4: 59.1
- S9-C8-C4: 123.6
- C8-S9-C10: 106.7

### CSc1cncnc1N(C)C

bond: length (Å)
- C1-S2: 1.805
- S2-C3: 1.765
- C3:C4: 1.387
- C4:N5: 1.337
- N5:C6: 1.327
- C6:N7: 1.329
- N7:C8: 1.340
- C8-N9: 1.377
- N9-C10: 1.455
- N9-C11: 1.456
- C8:C3: 1.421

angle: value (degrees)
- C1-S2-C3: 100.6
- S2-C3-C4: 116.6
- S2-C3-C8: 127.3
- C4-C3-C8: 116.1
- C3-C4-N5: 124.5
- C4-N5-C6: 114.2
- N5-C6-N7: 127.5
- C6-N7-C8: 118.2
- N7-C8-N9: 116.3
- N7-C8-C3: 119.3
- N9-C8-C3: 124.3
- C8-N9-C10: 116.4
- C8-N9-C11: 119.3
- C10-N9-C11: 112.0

### CN(C)[C@@H]1CCN(Br)C(=O)C1

bond: length (Å)
- C1-N2: 1.456
- N2-C3: 1.457
- N2-C4: 1.462
- C4-C5: 1.521
- C5-C6: 1.516
- C6-N7: 1.459
- N7-Br8: 1.853
- N7-C9: 1.376
- C9=O10: 1.211
- C9-C11: 1.519
- C11-C4: 1.524

angle: value (degrees)
- C1-N2-C3: 108.5
- C1-N2-C4: 111.2
- C3-N2-C4: 111.9
- N2-C4-C5: 111.6
- N2-C4-C11: 110.9
- C5-C4-C11: 107.6
- C4-C5-C6: 110.6
- C5-C6-N7: 110.7
- C6-N7-Br8: 114.0
- C6-N7-C9: 124.0
- Br8-N7-C9: 115.5
- N7-C9-O10: 122.9
- N7-C9-C11: 115.7
- O10-C9-C11: 121.3

### C[C@@H](Cl)C[N+](=O)[O-]

bond: length (Å)
- C1-C2: 1.512
- C2-Cl3: 1.790
- C2-C4: 1.519
- C4-N5: 1.495
- N5=O6: 1.222
- N5-O7: 1.220

angle: value (degrees)
- C1-C2-Cl3: 110.3
- C1-C2-C4: 113.0
- Cl3-C2-C4: 106.2
- C2-C4-N5: 109.2
- C4-N5-O6: 116.6
- C4-N5-O7: 117.9
- O6-N5-O7: 125.5